Interaction energies, calculated (isolated molecules, molecules kept rigid in the shapes that they have in contact, zero with the same shapes far apart, machine-learned potential, ±0.4 kJ/mol):

**benzonitrile, N#Cc1ccccc1 and butane, CCCC, C···C**

distance (Å)	energy (kJ/mol)
3.25	-7
3.45	-14
3.65	-16
3.85	-15
4.05	-13
4.35	-10
4.65	-7
5.15	-4
5.65	-3
6.65	-1
7.65	0
9.65	0

**CC(C)(C)C=N and chloromethane, CCl, N···Cl**

distance (Å)	energy (kJ/mol)
3.44	-11
3.64	-15
3.84	-17
4.04	-16
4.24	-14
4.54	-12
4.84	-9
5.34	-6
5.84	-4
6.84	-2
7.84	-1
9.84	0

**C[C@@H](Cl)CO and water, O, O···H**

distance (Å)	energy (kJ/mol)
1.54	-8
1.74	-25
1.94	-29
2.14	-27
2.34	-24
2.64	-18
2.94	-13
3.44	-8
3.94	-5
4.94	-2
5.94	-1
7.94	0

**SC1=NOCC1 and methyl formate, COC=O, S···O**

distance (Å)	energy (kJ/mol)
2.98	-12
3.18	-26
3.38	-29
3.58	-27
3.78	-24
4.08	-18
4.38	-13
4.88	-8
5.38	-5
6.38	-2
7.38	-1
9.38	0

**CSCB(C)C and chloroform, ClC(Cl)Cl, B···Cl**

distance (Å)	energy (kJ/mol)
2.96	-14
3.16	-26
3.36	-29
3.56	-27
3.76	-24
4.06	-18
4.36	-14
4.86	-8
5.36	-5
6.36	-2
7.36	-1
9.36	0

**C=C(C)CBS and chloroform, ClC(Cl)Cl, B···Cl**

distance (Å)	energy (kJ/mol)
3.38	-13
3.58	-19
3.78	-21
3.98	-20
4.18	-18
4.48	-14
4.78	-11
5.28	-6
5.78	-4
6.78	-2
7.78	-1
9.78	0